# Computed effects of one substituent (isolated molecules, 298.15 K, ±3 kJ/mol)

## Bond dissociation enthalpy

substituent: molecule; product; bond dissociation enthalpy (kJ/mol)
vinyl: C=CCCCCCC=C; C=C[CH]CCCCC=C + [H]; 357
phenyl: C=CCCCCCc1ccccc1; C=CCCCC[CH]c1ccccc1 + [H]; 369
ethynyl: C#CCCCCCC=C; C#C[CH]CCCCC=C + [H]; 373
acetyl: C=CCCCCCC(C)=O; C=CCCCC[CH]C(C)=O + [H]; 384
methylthio: C=CCCCCCSC; C=CCCCC[CH]SC + [H]; 387
methoxycarbonyl: C=CCCCCCC(=O)OC; C=CCCCC[CH]C(=O)OC + [H]; 391
acetamido: C=CCCCCCNC(C)=O; C=CCCCC[CH]NC(C)=O + [H]; 391
mercapto: C=CCCCCCS; C=CCCCC[CH]S + [H]; 393
carbamoyl: C=CCCCCCC(N)=O; C=CCCCC[CH]C(N)=O + [H]; 396
hydroxy: C=CCCCCCO; C=CCCCC[CH]O + [H]; 397
methoxy: C=CCCCCCOC; C=CCCCC[CH]OC + [H]; 398
chloro: C=CCCCCCCl; C=CCCCC[CH]Cl + [H]; 408
bromo: C=CCCCCCBr; C=CCCCC[CH]Br + [H]; 412
methyl: C=CCCCCCC; C=CCCCC[CH]C + [H]; 413
benzyl: C=CCCCCCCc1ccccc1; C=CCCCC[CH]Cc1ccccc1 + [H]; 414
tert-butyl: C=CCCCCCC(C)(C)C; C=CCCCC[CH]C(C)(C)C + [H]; 416
fluoro: C=CCCCCCF; C=CCCCC[CH]F + [H]; 417
methylsulfonyl: C=CCCCCCS(C)(=O)=O; C=CCCCC[CH]S(C)(=O)=O + [H]; 419
hydroxymethyl: C=CCCCCCCO; C=CCCCC[CH]CO + [H]; 419
H: C=CCCCCC; [CH2]CCCCC=C + [H]; 424

## Proton affinity

substituent: molecule; product; proton affinity (kJ/mol)
cyano: CC(C)(C)CNS(=O)(=O)c1cccc(C#N)c1; CC(C)(C)CNS(=O)(=[OH+])c1cccc(C#N)c1; 811
nitro: CC(C)(C)CNS(=O)(=O)c1cccc([N+](=O)[O-])c1; CC(C)(C)CNS(=O)(=[OH+])c1cccc([N+](=O)[O-])c1; 814
formyl: CC(C)(C)CNS(=O)(=O)c1cccc(C=O)c1; CC(C)(C)CNS(=O)(=[OH+])c1cccc(C=O)c1; 828
fluoro: CC(C)(C)CNS(=O)(=O)c1cccc(F)c1; CC(C)(C)CNS(=O)(=[OH+])c1cccc(F)c1; 829
chloro: CC(C)(C)CNS(=O)(=O)c1cccc(Cl)c1; CC(C)(C)CNS(=O)(=[OH+])c1cccc(Cl)c1; 832
carboxy: CC(C)(C)CNS(=O)(=O)c1cccc(C(=O)O)c1; CC(C)(C)CNS(=O)(=[OH+])c1cccc(C(=O)O)c1; 832
bromo: CC(C)(C)CNS(=O)(=O)c1cccc(Br)c1; CC(C)(C)CNS(=O)(=[OH+])c1cccc(Br)c1; 833
carbamoyl: CC(C)(C)CNS(=O)(=O)c1cccc(C(N)=O)c1; CC(C)(C)CNS(=O)(=[OH+])c1cccc(C(N)=O)c1; 834
mercapto: CC(C)(C)CNS(=O)(=O)c1cccc(S)c1; CC(C)(C)CNS(=O)(=[OH+])c1cccc(S)c1; 840
vinyl: C=Cc1cccc(S(=O)(=O)NCC(C)(C)C)c1; C=Cc1cccc(S(=O)(=[OH+])NCC(C)(C)C)c1; 844
methylthio: CSc1cccc(S(=O)(=O)NCC(C)(C)C)c1; CSc1cccc(S(=O)(=[OH+])NCC(C)(C)C)c1; 845
cyclopropyl: CC(C)(C)CNS(=O)(=O)c1cccc(C2CC2)c1; CC(C)(C)CNS(=O)(=[OH+])c1cccc(C2CC2)c1; 848
methyl: Cc1cccc(S(=O)(=O)NCC(C)(C)C)c1; Cc1cccc(S(=O)(=[OH+])NCC(C)(C)C)c1; 848
methoxy: COc1cccc(S(=O)(=O)NCC(C)(C)C)c1; COc1cccc(S(=O)(=[OH+])NCC(C)(C)C)c1; 850
ethyl: CCc1cccc(S(=O)(=O)NCC(C)(C)C)c1; CCc1cccc(S(=O)(=[OH+])NCC(C)(C)C)c1; 851
isopropyl: CC(C)c1cccc(S(=O)(=O)NCC(C)(C)C)c1; CC(C)c1cccc(S(=O)(=[OH+])NCC(C)(C)C)c1; 853
hydroxymethyl: CC(C)(C)CNS(=O)(=O)c1cccc(CO)c1; CC(C)(C)CNS(=O)(=[OH+])c1cccc(CO)c1; 855
amino: CC(C)(C)CNS(=O)(=O)c1cccc(N)c1; CC(C)(C)CNS(=O)(=[OH+])c1cccc(N)c1; 855
aminomethyl: CC(C)(C)CNS(=O)(=O)c1cccc(CN)c1; CC(C)(C)CNS(=O)(=[OH+])c1cccc(CN)c1; 856
dimethylamino: CN(C)c1cccc(S(=O)(=O)NCC(C)(C)C)c1; CN(C)c1cccc(S(=O)(=[OH+])NCC(C)(C)C)c1; 865